Vibrations of C/N=N/CC(F)F, C3H6F2N2 (computed, gas phase, harmonic):

Harmonic vibrations (cm^-1): 58, 84, 151, 197, 293, 356, 393, 502, 560, 652, 906, 971, 1053, 1086, 1128, 1131, 1159, 1213, 1247, 1324, 1404, 1420, 1443, 1473, 1484, 1485, 1627, 3042, 3060, 3112, 3131, 3134, 3142
Zero-point energy: 2.692 eV
Entropy at 298.15 K (vibrations below 60 cm^-1 counted as 60): 362.9 J/(mol K)
Rotational constants (GHz): 7.606, 1.234, 1.123